Computed conformers (isolated molecules, atoms numbered as in the SMILES, hydrogens last, from a machine-learned potential, ±0.4 kJ/mol)

CC(C)CNC(=O)c1cccc(F)c1:

conformer,shape,energy above the lowest (kJ/mol)
1,C1-C2-C4-N5 175°; C2-C4-N5-C6 -78°; C4-N5-C6-O7 -4°; N5-C6-C8-C9 24°,0.0
2,C1-C2-C4-N5 175°; C2-C4-N5-C6 106°; C4-N5-C6-O7 0°; N5-C6-C8-C9 28°,1.3
3,C1-C2-C4-N5 -63°; C2-C4-N5-C6 104°; C4-N5-C6-O7 0°; N5-C6-C8-C9 27°,1.6
4,C1-C2-C4-N5 63°; C2-C4-N5-C6 99°; C4-N5-C6-O7 1°; N5-C6-C8-C9 -24°,1.7
5,C1-C2-C4-N5 -174°; C2-C4-N5-C6 167°; C4-N5-C6-O7 -4°; N5-C6-C8-C9 24°,4.9

CC(C)CNC(=O)c1cccc(S(C)(=O)=O)c1:

conformer,shape,energy above the lowest (kJ/mol)
1,C1-C2-C4-N5 177°; C2-C4-N5-C6 99°; C4-N5-C6-O7 3°; N5-C6-C8-C9 155°; C11-C12-S13-C14 88°,0.0
2,C1-C2-C4-N5 62°; C2-C4-N5-C6 102°; C4-N5-C6-O7 2°; N5-C6-C8-C9 -156°; C11-C12-S13-C14 -87°,0.6
3,C1-C2-C4-N5 -62°; C2-C4-N5-C6 100°; C4-N5-C6-O7 1°; N5-C6-C8-C9 156°; C11-C12-S13-C14 86°,0.8
4,C1-C2-C4-N5 -175°; C2-C4-N5-C6 83°; C4-N5-C6-O7 3°; N5-C6-C8-C9 -166°; C11-C12-S13-C14 86°,1.3
5,C1-C2-C4-N5 -62°; C2-C4-N5-C6 102°; C4-N5-C6-O7 2°; N5-C6-C8-C9 -165°; C11-C12-S13-C14 84°,2.6

CC(C)CNC(=O)c1cccc(S)c1:

conformer,shape,energy above the lowest (kJ/mol)
1,C1-C2-C4-N5 175°; C2-C4-N5-C6 -77°; C4-N5-C6-O7 -5°; N5-C6-C8-C9 24°; C11-C12-S13-H28 175°,0.0
2,C1-C2-C4-N5 61°; C2-C4-N5-C6 79°; C4-N5-C6-O7 3°; N5-C6-C8-C9 157°; C11-C12-S13-H28 3°,1.5
3,C1-C2-C4-N5 -62°; C2-C4-N5-C6 -98°; C4-N5-C6-O7 -2°; N5-C6-C8-C9 24°; C11-C12-S13-H28 178°,1.6
4,C1-C2-C4-N5 -175°; C2-C4-N5-C6 82°; C4-N5-C6-O7 1°; N5-C6-C8-C9 -156°; C11-C12-S13-H28 -5°,1.8
5,C1-C2-C4-N5 173°; C2-C4-N5-C6 -83°; C4-N5-C6-O7 2°; N5-C6-C8-C9 154°; C11-C12-S13-H28 179°,2.5